## Geometry and vibrations (computed, isolated molecules, Å, at the energy minimum)

### CS[C@H]1C[C@H](C(C)(C)C)CC[C@H](C=O)S1, C12H22OS2

Harmonic vibrations (cm^-1): 42, 58, 64, 68, 88, 110, 140, 160, 186, 201, 214, 217, 219, 257, 265, 308, 314, 328, 340, 364, 391, 400, 438, 454, 486, 530, 570, 601, 671, 710, 722, 750, 773, 826, 872, 922, 940, 948, 951, 958, 962, 978, 983, 994, 1025, 1050, 1052, 1057, 1099, 1119, 1139, 1176, 1197, 1222, 1230, 1248, 1256, 1261, 1280, 1298, 1324, 1340, 1353, 1357, 1390, 1393, 1401, 1404, 1405, 1415, 1432, 1470, 1477, 1484, 1490, 1492, 1493, 1496, 1506, 1514, 1521, 1531, 1773, 2939, 2994, 2999, 3027, 3028, 3032, 3032, 3042, 3044, 3053, 3057, 3092, 3097, 3097, 3101, 3101, 3105, 3108, 3119, 3123, 3133, 3149
Zero-point energy: 846 kJ/mol
Entropy at 298.15 K (vibrations below 60 cm^-1 counted as 60): 564.0 J/(mol K)
Rotational constants (GHz): 0.609, 0.365, 0.271

37
CS[C@H]1C[C@H](C(C)(C)C)CC[C@H](C=O)S1 C12H22OS2
H -0.9987 1.1343 -4.1270
H -2.4036 2.0943 -3.6003
C -0.6666 1.4960 -1.2602
O 3.3356 -0.9972 -3.2076
H -0.1752 -2.6357 1.6657
H 1.0340 0.5905 3.2096
H -2.3404 -1.3073 1.3029
H 2.0243 -0.4620 1.4366
S 0.9649 1.5329 -2.0777
H -1.0349 2.5096 -1.4305
H -2.5141 0.2772 2.0620
H 1.6998 -0.3049 -4.1550
H -0.3770 0.1285 4.1591
H 2.0958 -1.7083 -0.6054
H -2.6386 0.4564 -4.2399
C -0.0492 0.4714 3.1767
H -0.0849 2.0654 0.7088
H -2.3069 -1.1495 3.0605
C -0.4728 -0.5296 2.1028
C 0.1093 -1.9080 2.4281
H 1.8359 1.0601 0.6151
H -1.6632 1.3034 0.5870
H -0.4945 1.4517 3.0030
C 0.0079 -0.0880 0.6937
C -0.6294 1.2390 0.2480
C 1.4312 -0.2178 -1.9630
S -1.8574 0.3607 -2.0197
C -1.9971 -0.6785 2.1269
H 1.1952 -1.9010 2.5004
C 1.5445 0.0093 0.5808
C 2.2228 -0.5333 -3.2098
C -1.9788 1.0942 -3.6571
C 2.1366 -0.6179 -0.6771
H -0.2791 -2.2586 3.3849
H 3.1913 -0.3537 -0.7575
H 0.4761 -0.7449 -2.0833
H -0.3429 -0.8781 0.0183

### CS[C@H]1C[C@H](C(C)(C)C)CC[C@@H](C=O)S1, C12H22OS2

Harmonic vibrations (cm^-1): 49, 58, 71, 86, 94, 116, 141, 162, 187, 207, 218, 225, 234, 239, 266, 292, 300, 314, 333, 354, 374, 390, 430, 451, 473, 501, 540, 633, 681, 704, 739, 754, 810, 836, 863, 902, 943, 950, 954, 960, 972, 981, 982, 992, 1030, 1041, 1053, 1065, 1086, 1132, 1147, 1170, 1192, 1205, 1223, 1250, 1262, 1273, 1296, 1301, 1317, 1341, 1352, 1364, 1386, 1394, 1403, 1404, 1405, 1415, 1432, 1472, 1479, 1482, 1485, 1491, 1493, 1494, 1506, 1514, 1522, 1526, 1775, 2943, 2997, 3016, 3025, 3025, 3028, 3031, 3035, 3035, 3041, 3045, 3086, 3087, 3094, 3097, 3101, 3104, 3110, 3114, 3115, 3132, 3149
Zero-point energy: 845 kJ/mol
Entropy at 298.15 K (vibrations below 60 cm^-1 counted as 60): 562.6 J/(mol K)
Rotational constants (GHz): 0.520, 0.372, 0.241

37
CS[C@H]1C[C@H](C(C)(C)C)CC[C@@H](C=O)S1 C12H22OS2
H -0.5280 -0.3799 -3.1254
H 1.0062 0.0854 -2.4284
C 0.7848 2.5403 1.8162
C 0.0519 -0.3919 -2.1993
C 0.4945 3.1988 -0.5418
C -0.2734 -4.2585 1.8084
S 1.2598 -2.1482 -0.3279
H -1.5972 3.6063 1.1502
H 1.8287 2.2473 1.6886
H -1.0297 1.3299 -1.6133
H -0.6440 -2.3763 -1.7029
H 1.1827 -3.6705 -2.7498
C 0.3049 -1.8456 -1.8513
H -0.0347 3.0770 -1.4862
C -1.4952 2.5704 0.8239
C 0.0122 -0.1947 1.2573
H -1.3103 -4.2707 1.4781
C 0.1834 0.7867 0.0914
H 1.2296 0.7201 -0.2233
H 1.5563 3.0264 -0.7249
C -0.0241 2.2575 0.5480
H -1.5884 -0.1058 -0.8120
C -0.6816 0.4188 -1.1294
O 1.4392 -2.0802 -3.9569
H 0.8306 -0.0505 1.9645
H -2.1118 2.4429 -0.0658
C 1.0349 -2.5940 -2.9443
H 0.3841 -4.5666 0.9990
H -1.9019 1.9371 1.6128
H 0.3862 2.0143 2.6828
H 0.3711 4.2366 -0.2293
H -0.9159 0.0106 1.7973
C -0.0174 -1.6737 0.8771
H -0.9772 -1.9443 0.4324
S 0.1882 -2.6230 2.3970
H -0.1588 -4.9394 2.6481
H 0.7604 3.6076 2.0393

### CS[C@H]1C[C@H](C(C)(C)CNO)[C@H](NN)[C@]([N+](=O)[O-])(C(F)(F)F)CO1, C12H23F3N4O4S

Harmonic vibrations (cm^-1): 38, 42, 65, 71, 81, 90, 95, 113, 132, 150, 160, 167, 172, 176, 185, 208, 222, 238, 244, 252, 256, 265, 278, 284, 292, 316, 331, 334, 358, 372, 377, 391, 404, 436, 459, 484, 504, 527, 534, 551, 572, 599, 653, 667, 707, 726, 737, 746, 773, 831, 847, 871, 872, 904, 912, 915, 929, 959, 960, 978, 985, 987, 1016, 1016, 1037, 1049, 1074, 1102, 1107, 1112, 1130, 1155, 1164, 1181, 1192, 1210, 1219, 1224, 1238, 1249, 1261, 1288, 1298, 1310, 1331, 1340, 1348, 1352, 1361, 1377, 1382, 1394, 1404, 1406, 1419, 1424, 1432, 1444, 1472, 1475, 1480, 1492, 1494, 1495, 1501, 1504, 1512, 1522, 1531, 1615, 1618, 1690, 3005, 3032, 3036, 3039, 3046, 3055, 3057, 3060, 3066, 3089, 3105, 3111, 3114, 3118, 3136, 3139, 3139, 3152, 3432, 3469, 3481, 3560, 3601
Zero-point energy: 1006 kJ/mol
Entropy at 298.15 K (vibrations below 60 cm^-1 counted as 60): 690.4 J/(mol K)
Rotational constants (GHz): 0.234, 0.224, 0.162

47
CS[C@H]1C[C@H](C(C)(C)CNO)[C@H](NN)[C@]([N+](=O)[O-])(C(F)(F)F)CO1 C12H23F3N4O4S
H -1.7454 2.2705 -2.1885
H -0.4231 -1.6388 2.3979
C -0.7184 -1.0174 -1.0598
H -1.5894 0.7357 -3.0505
H 1.5582 1.2699 -3.4257
C -2.3114 -4.3237 0.7721
N 2.2238 -0.2000 -2.0661
H -1.3839 0.8808 -0.3963
C -1.1892 -0.8974 2.1654
C 0.3130 0.7642 3.2424
O 3.2379 0.7229 -1.6421
H -1.3390 -4.6560 1.1308
O -1.9413 -1.2905 1.0462
F -0.5197 1.0023 4.2580
H -1.8773 -0.8119 3.0021
H 1.6416 -0.7347 -0.2366
C 0.1437 1.2727 -1.8146
C 0.4105 0.5356 0.6854
N -1.5226 1.5576 1.8819
H 0.6131 -0.2129 -3.3126
H -0.2931 -2.3968 0.5455
H 2.6862 -0.7516 -2.7806
C 1.1474 0.5363 -2.7232
C -1.0485 1.6213 -2.7187
C -1.1646 -1.9532 0.0574
H 1.6988 2.4925 -0.8596
O -1.1122 2.6575 1.5395
H 0.8187 1.5450 0.7161
F 1.0896 -0.2613 3.5991
C -0.4170 0.4243 -0.6177
O -2.6735 1.2928 2.1640
H 0.9034 3.2403 -2.2252
C 0.7368 2.6080 -1.3524
F 1.0984 1.8321 3.1129
H -2.8418 -3.7880 1.5549
H -1.5052 -0.9736 -1.8145
N 2.7603 0.1017 1.1326
H -2.8939 -5.1909 0.4718
C -0.4792 0.4393 1.9607
H 0.0487 3.1281 -0.6854
H -0.7051 2.1533 -3.6068
H 3.3944 0.4606 -0.7196
H 3.0187 -0.3376 2.0062
H 0.1498 -1.4746 -1.5315
H 2.6486 1.0897 1.3390
N 1.4855 -0.4488 0.7255
S -2.1324 -3.2753 -0.6792

### CS[C@H]1C[C@H](C(C)(C)CNO)[C@@H](NN)[C@]([N+](=O)[O-])(C(F)(F)F)CO1, C12H23F3N4O4S

Harmonic vibrations (cm^-1): 29, 45, 55, 64, 68, 78, 86, 96, 105, 119, 143, 151, 158, 170, 177, 213, 216, 232, 246, 262, 283, 288, 292, 296, 310, 318, 320, 326, 355, 358, 378, 393, 397, 412, 436, 455, 467, 497, 516, 545, 567, 576, 595, 644, 648, 732, 743, 759, 765, 789, 800, 839, 842, 892, 903, 923, 932, 942, 944, 962, 979, 980, 989, 1007, 1014, 1030, 1044, 1064, 1090, 1103, 1113, 1148, 1152, 1165, 1199, 1202, 1224, 1229, 1235, 1246, 1259, 1276, 1288, 1292, 1320, 1324, 1339, 1355, 1356, 1374, 1380, 1384, 1393, 1400, 1403, 1410, 1418, 1430, 1435, 1475, 1483, 1492, 1493, 1494, 1497, 1505, 1507, 1511, 1523, 1530, 1605, 1692, 3026, 3029, 3045, 3048, 3048, 3070, 3077, 3081, 3088, 3093, 3099, 3111, 3121, 3139, 3140, 3146, 3148, 3153, 3479, 3486, 3534, 3580, 3839
Zero-point energy: 1002 kJ/mol
Entropy at 298.15 K (vibrations below 60 cm^-1 counted as 60): 705.7 J/(mol K)
Rotational constants (GHz): 0.286, 0.177, 0.148

47
CS[C@H]1C[C@H](C(C)(C)CNO)[C@@H](NN)[C@]([N+](=O)[O-])(C(F)(F)F)CO1 C12H23F3N4O4S
H -1.0020 -2.3843 -0.7828
H 2.0307 3.1448 0.7835
S -2.9465 -0.5496 -0.4933
H -1.1509 1.7635 -0.7214
H -0.3734 -2.3508 2.5238
H -0.0885 -3.3200 1.2309
F 1.2721 -0.1528 -3.0312
H 1.0555 0.3886 2.9445
C -0.5286 2.2702 1.7505
H -0.7487 -0.1280 0.9250
O 2.8910 -2.9457 -0.5940
H -3.7138 -1.9389 -2.3005
F 2.0660 -2.1336 -3.2463
N -0.0900 3.5351 2.3369
C -0.6226 0.8455 -0.9719
H -0.9378 1.6659 2.5610
C 1.8498 -1.1475 -2.3679
C 0.9869 -1.6884 -1.1959
H 2.0768 -0.4007 0.1090
C 0.6502 1.5077 1.1180
O 1.0097 -4.0020 -0.6973
H -4.4729 -0.3281 -2.3504
H 0.8506 2.9650 -0.5175
C -4.1444 -1.1392 -1.7039
C -0.4300 -2.0941 -1.6637
C 1.5619 1.0761 2.2722
C -1.6554 -0.0346 -1.6610
F 3.0343 -0.6903 -1.9655
N 1.6952 -2.9993 -0.8176
C 0.0378 0.3120 0.3059
H -1.3390 2.4441 1.0376
H 1.8600 -2.2218 1.4219
H -2.1511 0.5616 -2.4269
O -1.2722 4.1726 2.8585
H -0.3399 -2.9461 -2.3308
N 1.0394 -1.6388 1.3347
H 2.1980 1.8390 -0.3750
C 1.4698 2.4194 0.1948
O -1.1052 -1.1080 -2.3985
N -0.1713 -2.3568 1.5346
H -1.0448 4.3086 3.7803
H 0.1767 4.1551 1.5799
H 0.1193 1.1183 -1.7172
C 1.0737 -0.8274 0.1249
H -4.9966 -1.5226 -1.1489
H 2.4713 0.5904 1.9212
H 1.8488 1.9660 2.8300